Conformers (calculated, gas phase, atoms numbered as in the SMILES, hydrogens last, machine-learned potential, ±0.1 kcal/mol)

O=C(c1nnno1)N(/C=C\c1ccccc1)c1ccccc1

conformer: shape, ΔE (kcal/mol)
- 1: O1-C2-C3-N4 131°; O1-C2-N8-C9 166°; C2-N8-C9-C10 -49°; C9-C10-C11-C12 140°; C2-N8-C17-C18 138°, 0.00
- 2: O1-C2-C3-N4 -108°; O1-C2-N8-C9 14°; C2-N8-C9-C10 -163°; C9-C10-C11-C12 -136°; C2-N8-C17-C18 -122°, 0.55
- 3: O1-C2-C3-N4 -68°; O1-C2-N8-C9 -11°; C2-N8-C9-C10 165°; C9-C10-C11-C12 -45°; C2-N8-C17-C18 -60°, 0.66
- 4: O1-C2-C3-N4 100°; O1-C2-N8-C9 -174°; C2-N8-C9-C10 -145°; C9-C10-C11-C12 -145°; C2-N8-C17-C18 48°, 2.92

O=C(c1nnno1)N1CCCS[C@@H]2[C@@H](CC[C@@H]3CCCC[C@@H]32)C1

- 1: O1-C2-C3-N4 -105°; O1-C2-N8-C9 179°; S12 on C13 equatorial; C23 on C14 axial; C18 on C17 equatorial; C21 on C22 axial; C16 on C17 axial; C13 on C22 equatorial, 0.00
- 2: O1-C2-C3-N4 95°; O1-C2-N8-C9 0°; S12 on C13 equatorial; C23 on C14 axial; C18 on C17 equatorial; C21 on C22 axial; C16 on C17 axial; C13 on C22 equatorial, 0.09
- 3: O1-C2-C3-N4 -178°; O1-C2-N8-C9 175°; S12 on C13 equatorial; C23 on C14 axial; C18 on C17 equatorial; C21 on C22 axial; C16 on C17 axial; C13 on C22 equatorial, 0.35
- 4: O1-C2-C3-N4 -80°; O1-C2-N8-C9 170°; S12 on C13 axial; C23 on C14 equatorial; C18 on C17 axial; C21 on C22 equatorial; C16 on C17 equatorial; C13 on C22 axial, 4.71